**Calculated heats of reaction (gas phase, 298.15 K, machine-learned potential, ±0.6 kcal/mol)**

reaction,reaction enthalpy (kcal/mol)
Cc1cc(C(F)(F)F)n[nH]1 + O[N+](=O)[O-] -> Cc1[nH]nc(C(F)(F)F)c1[N+](=O)[O-] + O,-24.3
Cc1cc(C(F)(F)F)n[nH]1 + ClCl -> FC(F)(F)c1cc(CCl)[nH]n1 + Cl,-25.2
Cc1cc(C(F)(F)F)n[nH]1 + ClCl -> Cc1[nH]nc(C(F)(F)F)c1Cl + Cl,-24.8
Cc1cc(C(N)=O)[nH]n1 + ClCl -> NC(=O)c1cc(CCl)n[nH]1 + Cl,-26.4
Cc1cc(C(N)=O)[nH]n1 + ClCl -> Cc1n[nH]c(C(N)=O)c1Cl + Cl,-28.2
Cc1cc(C(N)=O)[nH]n1 + O[N+](=O)[O-] -> Cc1n[nH]c(C(N)=O)c1[N+](=O)[O-] + O,-29.8
Cc1cc(O)[nH]n1 + ClCl -> Cc1n[nH]c(O)c1Cl + Cl,-27.7
Cc1cc(O)[nH]n1 + ClCl -> Oc1cc(CCl)n[nH]1 + Cl,-26.8
Cc1cc(O)[nH]n1 + O[N+](=O)[O-] -> Cc1n[nH]c(O)c1[N+](=O)[O-] + O,-36.1